Bonds broken and formed, computed (gas phase, 298.15 K, bond dissociation enthalpies in kJ/mol, machine-learned potential, ±2 kJ/mol)

N#Cc1cccc(NCF)c1 + Cl → N#Cc1cccc(NCCl)c1 + F: ΔH -10.0 kJ/mol
  broken: C-F in N#Cc1cccc(NCF)c1 456.2, Cl-H in Cl 431.1
  formed: C-Cl in N#Cc1cccc(NCCl)c1 327.0, F-H in F 570.3